Proton affinities (calculated, gas phase, 298.15 K, ±3 kJ/mol)

CC(C)(C)c1ccnn1C(C=NO)Nc1ccccc1F:

ion formed	atom	proton affinity (kJ/mol)
CC(C)(C)c1cc[nH+]n1C(C=NO)Nc1ccccc1F	N	956.6
CC(C)(C)c1ccnn1C(C=NO)[NH2+]c1ccccc1F	N	942.2

CC(C)(C)c1ccns1:

ion formed	atom	proton affinity (kJ/mol)
CC(C)(C)c1cc[nH+]s1	N	911.0